Reaction enthalpies from bond strengths, computed (gas phase, 298.15 K, bond dissociation enthalpies in kcal/mol, from a machine-learned potential, ±0.5 kcal/mol)

C#Cc1csc(N)n1 + CCl → C + C#Cc1nc(N)sc1Cl
Broken: H-C in C#Cc1csc(N)n1 119.4, C-Cl in CCl 83.6
Formed: H-C in C 104.7, C-Cl in C#Cc1nc(N)sc1Cl 98.5
ΔH = 203.0 - 203.2 = -0.2 kcal/mol